Interaction energies, computed (gas phase, molecules kept rigid in the shapes that they have in contact, zero with the same shapes far apart, machine-learned potential, ±0.004 eV):

OCCCCF and CNC, H···N

distance (Å)	energy (eV)
1.48	-0.132
1.68	-0.349
1.88	-0.396
2.08	-0.371
2.28	-0.321
2.58	-0.243
2.88	-0.178
3.38	-0.107
3.88	-0.066
4.88	-0.030
5.88	-0.015
7.88	-0.006

C#C[C@@H]1CCN1 and O=c1cc[nH]c(=O)[nH]1, N···H

distance (Å)	energy (eV)
1.48	-0.288
1.68	-0.557
1.88	-0.616
2.08	-0.584
2.28	-0.516
2.58	-0.407
2.88	-0.312
3.38	-0.200
3.88	-0.131
4.88	-0.061
5.88	-0.032
7.88	-0.012